Reaction enthalpies from bond strengths, computed (gas phase, 298.15 K, bond dissociation enthalpies in kcal/mol, ±0.6 kcal/mol)

C#CN1CCOC(NC(C)=O)C1 + S → CC(=O)NS + C#CN1CCOCC1
Broken: N-C in C#CN1CCOC(NC(C)=O)C1 97.0, S-H in S 90.9
Formed: N-S in CC(=O)NS 72.6, C-H in C#CN1CCOCC1 97.4
ΔH = 187.9 - 170.0 = 17.9 kcal/mol